## Electron affinities of radicals, computed (isolated molecules, 298.15 K, from a machine-learned potential, ±0.5 kcal/mol)

radical                  anion                     electron affinity (kcal/mol)
[NH]C1CCN(C2CC2)C(=O)C1  [NH-]C1CCN(C2CC2)C(=O)C1  28.7
NC1[CH]C(=O)N(C2CC2)CC1  NC1[CH-]C(=O)N(C2CC2)CC1  38.1